Calculated heats of reaction (isolated molecules, 298.15 K, machine-learned potential, ±0.03 eV)

reaction	type	heat of reaction (eV)
Nc1ccc(CS)cc1 + chlorine, ClCl → Nc1ccc(CS)cc1Cl + hydrogen chloride, Cl	chlorination of the aromatic ring	-1.324
CSc1c[nH]c(S(C)(=O)=O)n1 + chlorine, ClCl → CSc1c[nH]c(S(=O)(=O)CCl)n1 + hydrogen chloride, Cl	chlorination of a saturated carbon	-0.990
CC(=O)OCC(=O)Nc1cccc(C(F)(F)F)c1 + methane, C → CC(=O)Nc1cccc(C(F)(F)F)c1 + methyl acetate, COC(C)=O	exchange of groups with methane	0.155